**Proton affinities (computed, gas phase, 298.15 K, machine-learned potential, ±0.02 eV)**

CC(C)c1cnc2c(c1)CC(C(C)(C)C)NC2

ion formed	atom	proton affinity (eV)
CC(C)c1c[nH+]c2c(c1)CC(C(C)(C)C)NC2	N	10.152
CC(C)c1cnc2c(c1)CC(C(C)(C)C)[NH2+]C2	N	10.038

ClCOCOc1ccccc1

ion formed	atom	proton affinity (eV)
ClCOC[OH+]c1ccccc1	O	8.281
ClC[OH+]COc1ccccc1	O	7.958

CC(=O)Oc1cc(N(C)C)ccn1

ion formed	atom	proton affinity (eV)
CC(=O)Oc1cc(N(C)C)cc[nH+]1	N	10.407
CC(=O)Oc1cc([NH+](C)C)ccn1	N	9.387
CC(=O)[OH+]c1cc(N(C)C)ccn1	O	8.312

COC(=O)CNCSC

ion formed	atom	proton affinity (eV)
COC(=O)C[NH2+]CSC	N	9.619
COC(=[OH+])CNCSC	O	9.004
COC(=O)CNC[SH+]C	S	8.811

CSC(N)C(=O)OCC(N)=O

ion formed	atom	proton affinity (eV)
CSC([NH3+])C(=O)OCC(N)=O	N	9.583
C[SH+]C(N)C(=O)OCC(N)=O	S	9.195
CSC(N)C(=[OH+])OCC(N)=O	O	8.939

CSCC(=S)OCc1ccc(F)cc1

ion formed	atom	proton affinity (eV)
CSCC(=[SH+])OCc1ccc(F)cc1	S	9.096
C[SH+]CC(=S)OCc1ccc(F)cc1	S	8.694
CSCC(=S)[OH+]Cc1ccc(F)cc1	O	8.245

O=CCOC(=O)O

ion formed	atom	proton affinity (eV)
O=CCOC(O)=[OH+]	O	8.328
O=CC[OH+]C(=O)O	O	7.565

CS(=O)(=O)CSCC=O

ion formed	atom	proton affinity (eV)
CS(=O)(=[OH+])CSCC=O	O	8.800
CS(=O)(=O)CSCC=[OH+]	O	8.762
CS(=O)(=O)C[SH+]CC=O	S	8.315